Reaction thermochemistry, calculated (isolated molecules, 298.15 K, machine-learned potential, ±0.03 eV)

reaction: type; heat of reaction (eV); ΔG (eV)
CC(C)(C)CCC(Cl)c1ccco1 + chlorine (ClCl) ⇌ CC(C)(C)CCC(Cl)c1cc(Cl)co1 + hydrogen chloride (Cl): chlorination of the aromatic ring; -1.121; -1.089
CC(C)(C)CCC(Cl)c1ccco1 + methane (C) ⇌ CC(C)(C)CCCCl + 2-methylfuran (Cc1ccco1): exchange of groups with methane; 0.144; 0.026
CC(C)(C)CCC(Cl)c1ccco1 ⇌ CC(C)(C)CC=Cc1ccco1 + hydrogen chloride (Cl): loss of hydrogen chloride; 0.418; -0.058
CC(C)(C)CCC(Cl)c1ccco1 + water (O) ⇌ CC(C)(C)CCC(O)c1ccco1 + hydrogen chloride (Cl): exchange of chlorine for hydroxyl; 0.238; 0.258
CC(C)(C)CCCCl + chlorine (ClCl) ⇌ CC(C)(C)CC(Cl)CCl + hydrogen chloride (Cl): chlorination of a saturated carbon; -1.277; -1.237
CC(C)(C)CCCCl ⇌ C=CCC(C)(C)C + hydrogen chloride (Cl): loss of hydrogen chloride; 0.616; 0.147
CC(C)(C)CCCCl + methane (C) ⇌ neopentane (CC(C)(C)C) + CCCCl: exchange of groups with methane; 0.061; 0.029
CC(C)(C)CCCCl + methane (C) ⇌ ethane (CC) + CC(C)CCCCl: exchange of groups with methane; 0.211; 0.160
CC(C)C(Cl)CCF + chlorine (ClCl) ⇌ CC(C)C(Cl)CC(F)Cl + hydrogen chloride (Cl): chlorination of a saturated carbon; -1.348; -1.313
CC(C)C(Cl)CCF ⇌ CC(C)C=CCF + hydrogen chloride (Cl): loss of hydrogen chloride; 0.728; 0.236
CC(C)C(Cl)CCF + water (O) ⇌ CC(C)C(O)CCF + hydrogen chloride (Cl): exchange of chlorine for hydroxyl; 0.240; 0.270
CC(C)C(Cl)CCF + chlorine (ClCl) ⇌ CC(C)C(Cl)(Cl)CCF + hydrogen chloride (Cl): chlorination of a saturated carbon; -1.166; -1.111
CC(C)C(Cl)CCc1cccs1 + methane (C) ⇌ CC(C)C(C)Cl + 2-ethylthiophene (CCc1cccs1): exchange of groups with methane; 0.186; 0.055
CC(C)C(Cl)CCc1cccs1 + nitric acid (O[N+](=O)[O-]) ⇌ CC(C)C(Cl)CCc1ccc([N+](=O)[O-])s1 + water (O): nitration of the aromatic ring with nitric acid; -1.154; -1.080
CC(C)C(Cl)CCc1cccs1 ⇌ CC(C)C=CCc1cccs1 + hydrogen chloride (Cl): loss of hydrogen chloride; 0.724; 0.226
CC(C)C(Cl)CCc1cccs1 + chlorine (ClCl) ⇌ CC(C)C(Cl)CCc1ccc(Cl)s1 + hydrogen chloride (Cl): chlorination of the aromatic ring; -1.088; -1.059
CC(C)CCC(Cl)C(=O)O + methane (C) ⇌ isobutane (CC(C)C) + CCC(Cl)C(=O)O: exchange of groups with methane; 0.088; 0.012
CC(C)CCC(Cl)C(=O)O ⇌ CC(C)CCCCl + carbon dioxide (O=C=O): loss of carbon dioxide; -0.406; -0.871
CC(C)CCC(Cl)C(=O)O + chlorine (ClCl) ⇌ CC(C)CCC(Cl)(Cl)C(=O)O + hydrogen chloride (Cl): chlorination of a saturated carbon; -1.075; -1.038
CC(C)CCC(Cl)C(=O)O + methanol (CO) ⇌ COC(=O)C(Cl)CCC(C)C + water (O): esterification with methanol; -0.253; -0.207
CC(C)CCC(Cl)c1cccs1 + chlorine (ClCl) ⇌ CC(CCl)CCC(Cl)c1cccs1 + hydrogen chloride (Cl): chlorination of a saturated carbon; -1.234; -1.206
CC(C)CCC(Cl)c1cccs1 + methane (C) ⇌ CC(Cl)c1cccs1 + CCC(C)C: exchange of groups with methane; 0.162; 0.050
CC(C)CCC(Cl)c1cccs1 + nitric acid (O[N+](=O)[O-]) ⇌ CC(C)CCC(Cl)c1sccc1[N+](=O)[O-] + water (O): nitration of the aromatic ring with nitric acid; -1.233; -1.131
CC(C)CCC(Cl)c1cccs1 + nitric acid (O[N+](=O)[O-]) ⇌ CC(C)CCC(Cl)c1ccc([N+](=O)[O-])s1 + water (O): nitration of the aromatic ring with nitric acid; -1.132; -1.062